Skateboard cut from lithium fluoride, Li30F30, computed:

Root-mean-square spreads of the atoms along three axes (Å): as cut 3.9 × 3.2 × 1.5, relaxed 3.7 × 2.2 × 1.4

Energy released: 19.3 eV, ±2%